# Electron affinities of radicals, computed (isolated molecules, 298.15 K, ±0.5 kcal/mol)

radical	anion	electron affinity (kcal/mol)
[CH2]C(=O)OCSCF	[CH2-]C(=O)OCSCF	52.6